## Conformers (calculated, isolated molecules, atoms numbered as in the SMILES, hydrogens last, from a machine-learned potential, ±0.4 kJ/mol)

### CCCC(=O)N(C)Cc1ccccc1

conformer: shape, relative energy (kJ/mol)
- 1: C1-C2-C3-C4 71°; C2-C3-C4-O5 12°; C3-C4-N6-C7 -13°; C4-N6-C8-C9 95°; N6-C8-C9-C10 106°, 0.00
- 2: C1-C2-C3-C4 73°; C2-C3-C4-O5 7°; C3-C4-N6-C7 10°; C4-N6-C8-C9 -95°; N6-C8-C9-C10 72°, 0.21
- 3: C1-C2-C3-C4 70°; C2-C3-C4-O5 16°; C3-C4-N6-C7 176°; C4-N6-C8-C9 89°; N6-C8-C9-C10 -12°, 0.39
- 4: C1-C2-C3-C4 -179°; C2-C3-C4-O5 0°; C3-C4-N6-C7 -13°; C4-N6-C8-C9 94°; N6-C8-C9-C10 -74°, 0.45
- 5: C1-C2-C3-C4 70°; C2-C3-C4-O5 18°; C3-C4-N6-C7 176°; C4-N6-C8-C9 94°; N6-C8-C9-C10 -25°, 0.45

### CCCN(C)C(=O)CBr

- 1: C1-C2-C3-N4 -60°; C2-C3-N4-C5 -68°; C3-N4-C6-O7 5°; N4-C6-C8-Br9 75°, 0.00
- 2: C1-C2-C3-N4 -62°; C2-C3-N4-C5 -66°; C3-N4-C6-O7 -173°; N4-C6-C8-Br9 72°, 0.82
- 3: C1-C2-C3-N4 179°; C2-C3-N4-C5 85°; C3-N4-C6-O7 -6°; N4-C6-C8-Br9 -77°, 0.90
- 4: C1-C2-C3-N4 -179°; C2-C3-N4-C5 91°; C3-N4-C6-O7 3°; N4-C6-C8-Br9 70°, 1.68
- 5: C1-C2-C3-N4 63°; C2-C3-N4-C5 81°; C3-N4-C6-O7 5°; N4-C6-C8-Br9 73°, 2.16

### CCCN(C)C(=O)CC

- 1: C1-C2-C3-N4 -59°; C2-C3-N4-C5 -66°; C3-N4-C6-O7 5°; N4-C6-C8-C9 177°, 0.00
- 2: C1-C2-C3-N4 61°; C2-C3-N4-C5 63°; C3-N4-C6-O7 171°; N4-C6-C8-C9 -176°, 0.08
- 3: C1-C2-C3-N4 180°; C2-C3-N4-C5 80°; C3-N4-C6-O7 -6°; N4-C6-C8-C9 180°, 0.49
- 4: C1-C2-C3-N4 -180°; C2-C3-N4-C5 78°; C3-N4-C6-O7 171°; N4-C6-C8-C9 179°, 0.85
- 5: C1-C2-C3-N4 61°; C2-C3-N4-C5 -106°; C3-N4-C6-O7 -5°; N4-C6-C8-C9 -179°, 2.24

### CCCN(C)C(=O)CC#N

- 1: C1-C2-C3-N4 -59°; C2-C3-N4-C5 -66°; C3-N4-C6-O7 7°; N4-C6-C8-C9 64°, 0.00
- 2: C1-C2-C3-N4 61°; C2-C3-N4-C5 64°; C3-N4-C6-O7 170°; N4-C6-C8-C9 -61°, 1.33
- 3: C1-C2-C3-N4 -179°; C2-C3-N4-C5 -82°; C3-N4-C6-O7 6°; N4-C6-C8-C9 66°, 1.39
- 4: C1-C2-C3-N4 -179°; C2-C3-N4-C5 90°; C3-N4-C6-O7 3°; N4-C6-C8-C9 58°, 1.56
- 5: C1-C2-C3-N4 -63°; C2-C3-N4-C5 -81°; C3-N4-C6-O7 -6°; N4-C6-C8-C9 -61°, 2.03

### CCCN(C)C(=O)CC(=O)OC

- 1: C1-C2-C3-N4 -175°; C2-C3-N4-C5 -72°; C3-N4-C6-O7 -175°; N4-C6-C8-C9 -68°; C6-C8-C9-O10 122°, 0.00
- 2: C1-C2-C3-N4 175°; C2-C3-N4-C5 60°; C3-N4-C6-O7 169°; N4-C6-C8-C9 83°; C6-C8-C9-O10 -21°, 1.44
- 3: C1-C2-C3-N4 -179°; C2-C3-N4-C5 98°; C3-N4-C6-O7 4°; N4-C6-C8-C9 73°; C6-C8-C9-O10 -14°, 2.09
- 4: C1-C2-C3-N4 -180°; C2-C3-N4-C5 91°; C3-N4-C6-O7 -2°; N4-C6-C8-C9 -73°; C6-C8-C9-O10 114°, 2.36
- 5: C1-C2-C3-N4 -65°; C2-C3-N4-C5 -78°; C3-N4-C6-O7 172°; N4-C6-C8-C9 85°; C6-C8-C9-O10 -25°, 2.67

### CCCN(C)C(=O)CC(C)=O

- 1: C1-C2-C3-N4 60°; C2-C3-N4-C5 56°; C3-N4-C6-O7 169°; N4-C6-C8-C9 86°; C6-C8-C9-C10 65°, 0.00
- 2: C1-C2-C3-N4 178°; C2-C3-N4-C5 -90°; C3-N4-C6-O7 -2°; N4-C6-C8-C9 85°; C6-C8-C9-C10 73°, 0.62
- 3: C1-C2-C3-N4 59°; C2-C3-N4-C5 66°; C3-N4-C6-O7 -6°; N4-C6-C8-C9 83°; C6-C8-C9-C10 73°, 0.78
- 4: C1-C2-C3-N4 -177°; C2-C3-N4-C5 85°; C3-N4-C6-O7 -179°; N4-C6-C8-C9 -87°; C6-C8-C9-C10 -72°, 0.83